# Proton affinities of C=CCC=NCNC(C)=O, calculated (gas phase, 298.15 K, ±0.5 kcal/mol)

ion formed	atom	proton affinity (kcal/mol)
C=CCC=[NH+]CNC(C)=O	N	230.0
C=CCC=NCNC(C)=[OH+]	O	223.6